**Conformers (calculated, isolated molecules, atoms numbered as in the SMILES, hydrogens last, from a machine-learned potential, ±0.004 eV)**

**NC(=O)/C=C\C=N\Cc1ccccc1**

conformer: shape | ΔE (eV)
- 1: H15-N1-C2-O3 0°; N1-C2-C4-C5 -178°; C4-C5-C6-N7 -180°; C6-N7-C8-C9 119°; N7-C8-C9-C10 61° | 0.000
- 2: H15-N1-C2-O3 -177°; N1-C2-C4-C5 180°; C4-C5-C6-N7 179°; C6-N7-C8-C9 -123°; N7-C8-C9-C10 132° | 0.000
- 3: H15-N1-C2-O3 6°; N1-C2-C4-C5 176°; C4-C5-C6-N7 -180°; C6-N7-C8-C9 -117°; N7-C8-C9-C10 109° | 0.001
- 4: H15-N1-C2-O3 -1°; N1-C2-C4-C5 177°; C4-C5-C6-N7 180°; C6-N7-C8-C9 -124°; N7-C8-C9-C10 -40° | 0.002
- 5: H15-N1-C2-O3 -178°; N1-C2-C4-C5 -179°; C4-C5-C6-N7 -180°; C6-N7-C8-C9 126°; N7-C8-C9-C10 7° | 0.012

**NC(=O)/C=C/C=N/F**

- 1: H9-N1-C2-O3 0°; N1-C2-C4-C5 180°; C4-C5-C6-N7 180° | 0.000
- 2: H9-N1-C2-O3 161°; N1-C2-C4-C5 -22°; C4-C5-C6-N7 -180° | 0.047
- 3: H9-N1-C2-O3 0°; N1-C2-C4-C5 179°; C4-C5-C6-N7 2° | 0.093
- 4: H9-N1-C2-O3 -9°; N1-C2-C4-C5 28°; C4-C5-C6-N7 27° | 0.197

**NC(=O)/C=C\C=N/F**

- 1: H9-N1-C2-O3 0°; N1-C2-C4-C5 -179°; C4-C5-C6-N7 180° | 0.000
- 2: H9-N1-C2-O3 -10°; N1-C2-C4-C5 48°; C4-C5-C6-N7 -173° | 0.109
- 3: H9-N1-C2-O3 5°; N1-C2-C4-C5 -43°; C4-C5-C6-N7 78° | 0.226
- 4: H9-N1-C2-O3 -15°; N1-C2-C4-C5 -45°; C4-C5-C6-N7 -46° | 0.294

**NC(=O)/C=C\C=N/S**

- 1: H9-N1-C2-O3 -174°; N1-C2-C4-C5 -175°; C4-C5-C6-N7 -179°; C6-N7-S8-H14 -179° | 0.000
- 2: H9-N1-C2-O3 9°; N1-C2-C4-C5 -44°; C4-C5-C6-N7 168°; C6-N7-S8-H14 176° | 0.060